Geometry, computed (isolated molecules, Å, at the energy minimum):

39
C9H16ClN4O5PS3
H 0.6595 1.4611 3.3968
S 1.2008 -2.5663 -0.8024
H -2.1350 -3.5434 3.1397
H 2.5318 -2.5288 -0.6543
C 0.9937 0.4789 -2.7495
H -4.0755 1.1903 -0.2506
S 1.9545 0.2869 -1.2562
O -1.3836 1.4924 -0.8502
C 0.2894 -1.8901 2.2232
H -0.0522 0.5882 -2.4628
H -3.7298 -0.4046 0.4392
H -0.1135 -0.6370 -0.5874
H -0.2940 3.0792 -2.6436
N -0.2626 1.2535 3.0336
C 0.9180 -0.8604 -0.3146
N -1.2041 -3.2244 2.9435
C 0.7604 3.2607 -2.8348
C -0.0433 -3.8356 3.2615
H 1.1535 -0.3935 -3.3811
P 1.1498 -0.4573 1.5050
S 1.4154 1.9074 -3.7498
O 2.8373 2.0209 -3.8203
H -0.8176 2.0965 3.1191
H 0.1671 1.6632 0.9560
C -2.0005 0.8286 -0.0204
C -0.1714 0.8751 1.6296
H 1.3171 3.3559 -1.9087
O 1.9366 1.5337 -0.5432
H 0.9005 4.1278 -3.4768
H -3.4440 -0.0806 -1.2875
H -0.0013 -4.7841 3.7645
O 3.2004 -0.3433 -1.5519
N -1.0364 -2.0539 2.3158
C -3.4006 0.3369 -0.2849
N -1.4904 0.4956 1.1870
O 0.6389 1.7466 -4.9426
C 0.9458 -2.9959 2.8099
Cl 2.6283 -3.2578 2.9156
H -1.9430 -0.2222 1.7337

Structure: CC(=O)N[C@@H](N)[P@@](c1n[nH]cc1Cl)[C@H](S)S(=O)(=O)CS(C)(=O)=O

39
C9H16ClN4O5PS3
H -0.4840 0.5804 0.2995
P -0.0376 -1.8479 -0.2296
C -1.0202 3.6974 -1.9849
O -0.7815 0.6795 -2.5046
H -0.5635 4.6178 -1.6265
H 1.8092 -0.7245 0.9674
O -2.7112 -0.8033 -2.0236
O -1.1099 2.7359 0.4300
C 1.1777 -1.5868 1.1740
H -0.2715 2.9507 -2.2295
H -3.3400 1.8769 -2.1518
C 1.9519 -0.3378 -1.8291
N 2.1355 -1.8383 -3.3811
C 1.0973 -1.4373 -1.5754
S -1.9905 3.1256 -0.6336
Cl 2.1054 1.1065 -0.9249
S -1.8054 0.2250 -1.6113
H -0.4794 -1.4276 2.5316
C -2.8168 1.6517 -1.2223
H 2.3983 -2.3684 -4.1912
H 0.7709 -1.4689 5.5138
H 1.5199 -3.5805 1.4148
S -2.3743 -0.5614 1.1628
H -2.8629 -1.6540 0.5578
C 0.5013 -0.7014 4.7908
C -1.0650 -0.2725 -0.0538
C 1.2628 -0.9528 3.5148
N 1.2278 -2.3469 -2.5443
H -3.5348 1.3940 -0.4456
H 2.8109 -2.6197 1.7418
H -0.5772 -0.7066 4.6488
O 2.4741 -0.8251 3.4397
H 0.8116 0.2596 5.1920
N 0.5197 -1.3486 2.4458
N 2.0256 -2.7558 1.1175
C 2.6049 -0.6288 -2.9991
H 3.3335 -0.0773 -3.5646
O -3.0381 4.0682 -0.3885
H -1.6748 3.9030 -2.8273

Structure: CC(=O)N[C@@H](N)[P@](c1n[nH]cc1Cl)[C@H](S)S(=O)(=O)CS(C)(=O)=O

18
C6H8N2O2
H 0.0435 3.2363 1.3923
C -0.9093 3.3315 0.8792
H 0.5417 -1.2886 1.2494
C 0.7287 -2.6789 -0.4083
C 0.5258 -0.1857 -0.5530
N -0.0249 0.9889 -0.0042
H 1.8108 -2.6073 -0.4992
H -1.6131 2.6147 1.2931
N 0.1157 -4.7893 1.0141
C 0.1651 -1.4180 0.2341
H -1.2918 4.3420 0.9537
O -0.7365 3.0949 -0.5251
O 1.2465 -0.2153 -1.5260
H -0.1396 1.8017 -1.9277
C -0.2713 1.9071 -0.8542
H 0.3365 -2.8000 -1.4164
H -0.9209 -1.4679 0.3222
C 0.3931 -3.8661 0.3761

Structure: CO/C=N/C(=O)CCC#N

18
C6H8N2O2
O -0.1764 2.0365 -1.7813
C -1.3914 -1.5205 1.1402
O 0.9041 -1.1367 -0.9847
N 1.5016 1.0152 -0.4666
C 0.8357 -0.4909 1.3159
H -1.3180 0.9005 -0.4620
C -1.1732 1.0362 -1.5321
H -0.8919 0.0924 -1.9894
H 1.6194 2.7891 -1.4387
C 1.0179 1.9169 -1.2125
H -0.0154 -1.9805 2.6339
H 0.4023 0.3930 1.7825
N -2.4694 -1.2911 0.7911
H 0.3958 -2.5784 1.0217
C 1.0250 -0.2478 -0.1693
H -2.0838 1.4237 -1.9722
C -0.0101 -1.7335 1.5740
H 1.8277 -0.6241 1.7496

Structure: CO/C=N\C(=O)CCC#N

32
C9H17FN2O3
H -3.6711 0.6254 0.8654
H 0.5929 -0.2925 1.2604
H 2.3760 -3.2467 0.2585
H 2.2158 -1.0051 -2.6621
H -2.0802 -0.7957 -0.0722
H 3.7069 -1.4860 -1.8391
H -4.1323 2.8147 1.9563
C 2.5966 -2.1902 0.4415
H 2.4544 -2.6961 -2.1772
N 1.3281 1.7620 -0.5366
H 1.8253 0.8857 -0.6083
H -2.8151 1.9376 0.0188
N 2.0475 -1.3258 -0.5980
C -1.2538 -0.1363 0.2162
C -0.7016 0.5266 -1.0672
C 0.0011 1.8468 -0.7671
H 2.2011 -1.9101 1.4146
C 0.6208 -1.3363 -0.6254
H -3.1890 1.7865 3.0439
C 2.6337 -1.6536 -1.8991
H -2.3965 3.0917 2.1483
C -2.8876 1.3856 0.9577
H 1.8192 2.6093 -0.3184
O -0.6382 2.8823 -0.7247
H -1.4683 0.7321 -1.8090
F 0.1529 -2.6016 -1.0026
O 0.1787 -0.4536 -1.6092
C -3.1692 2.3277 2.0997
O -1.6467 0.7378 1.2289
H -0.3233 -1.8174 1.2658
H 3.6759 -2.0588 0.4625
C -0.0537 -0.9461 0.6779

Structure: CCO[C@@H]1C[C@](F)(N(C)C)O[C@@H]1C(N)=O

32
C9H17FN2O3
C 0.7096 2.2743 -2.7921
H -1.3473 0.7353 -3.7047
H -1.3115 -1.1761 -1.2317
N -0.7805 2.5808 1.5310
H 1.8930 -3.3098 2.6689
C 0.1206 -2.1075 2.5502
O -0.2620 1.1031 3.1727
H 0.4564 -1.3912 -1.1802
C -0.3476 -0.7367 0.6828
H 1.4320 0.2879 1.3859
H -0.4869 -0.7928 -3.4188
N 0.4159 0.8722 -2.5170
C -0.2306 1.4466 2.0036
H -0.2004 2.8729 -2.9058
F -1.4123 1.3200 -1.1344
H 1.2775 2.3256 -3.7182
H -1.3227 3.1391 2.1640
H 1.3134 2.6869 -1.9907
H -0.8340 2.7386 0.5415
O 0.2751 -1.9037 1.1479
H -1.3529 -0.6548 1.1074
H 0.5232 -1.2547 3.1009
C 0.8343 -3.3865 2.9081
C -0.3607 0.2727 -3.5922
O 0.6653 1.2145 -0.2716
C -0.1383 0.6515 -1.2446
H 0.4157 -4.2267 2.3575
C -0.3796 -0.7830 -0.8397
H -0.9469 -2.1712 2.7859
H 0.7337 -3.5834 3.9741
C 0.4578 0.5565 0.9802
H 0.1906 0.3997 -4.5209

Structure: CCO[C@@H]1C[C@](F)(N(C)C)O[C@H]1C(N)=O